Calculated bond dissociation enthalpies of Cc1ccc(CC(=O)C(=O)CN)cc1 (gas phase, 298.15 K, ±2 kJ/mol):

bond: radicals formed; bond dissociation enthalpy (kJ/mol)
C-C: methyl radical, [CH3] + NCC(=O)C(=O)Cc1cc[c]cc1; 433
C-C: Cc1cc[c]cc1 + [CH2]C(=O)C(=O)CN; 403
C-C: [CH2]c1ccc(C)cc1 + NCC(=O)[C]=O; 300
C-C: Cc1ccc(C[C]=O)cc1 + NC[C]=O; 308
C-C: Cc1ccc(CC(=O)[C]=O)cc1 + [CH2]N; 321
C-N: [CH2]C(=O)C(=O)Cc1ccc(C)cc1 + amino radical, [NH2]; 330
C-H: [CH2]c1ccc(CC(=O)C(=O)CN)cc1 + hydrogen atom, [H]; 374
C-H: Cc1[c]cc(CC(=O)C(=O)CN)cc1 + hydrogen atom, [H]; 471
C-H: Cc1c[c]c(CC(=O)C(=O)CN)cc1 + hydrogen atom, [H]; 473
C-H: Cc1ccc([CH]C(=O)C(=O)CN)cc1 + hydrogen atom, [H]; 341
C-H: Cc1ccc(CC(=O)C(=O)[CH]N)cc1 + hydrogen atom, [H]; 300
N-H: Cc1ccc(CC(=O)C(=O)C[NH])cc1 + hydrogen atom, [H]; 421